**Conformers, computed (gas phase, atoms numbered as in the SMILES, hydrogens last, machine-learned potential, ±0.4 kJ/mol)**

**O=C(OC1(F)CCCCC1)c1cncs1**

conformer  shape                                                                                       ΔE (kJ/mol)
1          O1-C2-O3-C4 0°; C2-O3-C4-F5 -180°; O1-C2-C11-C12 180°; O3 on C4 equatorial; F5 on C4 axial  0.0
2          O1-C2-O3-C4 0°; C2-O3-C4-F5 62°; O1-C2-C11-C12 0°; O3 on C4 axial; F5 on C4 equatorial      0.3
3          O1-C2-O3-C4 0°; C2-O3-C4-F5 -62°; O1-C2-C11-C12 -180°; O3 on C4 axial; F5 on C4 equatorial  0.8
4          O1-C2-O3-C4 -1°; C2-O3-C4-F5 -60°; O1-C2-C11-C12 0°; O3 on C4 equatorial; F5 on C4 axial    1.4
5          O1-C2-O3-C4 2°; C2-O3-C4-F5 60°; O1-C2-C11-C12 179°; O3 on C4 equatorial; F5 on C4 axial    1.6

**O=C(O[C@@]1(F)CCNN1)C1CCCCC1**

conformer  shape                                                                                                     ΔE (kJ/mol)
1          O1-C2-O3-C4 -6°; C2-O3-C4-F5 -65°; O1-C2-C10-C11 99°; C2 on C10 equatorial                                0.0
2          O1-C2-O3-C4 7°; C2-O3-C4-F5 70°; O1-C2-C10-C11 19°; C2 on C10 equatorial; hydrogen bond N9-H···O1 2.18 Å  2.7
3          O1-C2-O3-C4 4°; C2-O3-C4-F5 68°; O1-C2-C10-C11 8°; C2 on C10 axial; hydrogen bond N9-H···O1 2.17 Å        9.7
4          O1-C2-O3-C4 -5°; C2-O3-C4-F5 -66°; O1-C2-C10-C11 3°; C2 on C10 axial                                      12.4

**O=C(OC1(NO)CCCCCC1)n1cccn1**

conformer  shape                                                                                                                        ΔE (kJ/mol)
1          O1-C2-O3-C4 0°; C2-O3-C4-N5 -54°; O3-C4-N5-O6 -55°; C4-N5-O6-H19 -125°; O1-C2-N13-C14 180°; hydrogen bond N5-H···O1 2.15 Å   0.0
2          O1-C2-O3-C4 3°; C2-O3-C4-N5 53°; O3-C4-N5-O6 52°; C4-N5-O6-H19 124°; O1-C2-N13-C14 -1°; hydrogen bond N5-H···O1 2.15 Å       0.6
3          O1-C2-O3-C4 4°; C2-O3-C4-N5 54°; O3-C4-N5-O6 52°; C4-N5-O6-H19 127°; O1-C2-N13-C14 -177°; hydrogen bond N5-H···O1 2.15 Å     4.7
4          O1-C2-O3-C4 -4°; C2-O3-C4-N5 -48°; O3-C4-N5-O6 -51°; C4-N5-O6-H19 -126°; O1-C2-N13-C14 178°; hydrogen bond N5-H···O1 2.13 Å  7.9
5          O1-C2-O3-C4 4°; C2-O3-C4-N5 -174°; O3-C4-N5-O6 -54°; C4-N5-O6-H19 -123°; O1-C2-N13-C14 -175°                                 8.7

**O=C(O[C@@]1(O)CC[C@@H]2CCc3nscc3[C@@H]2C1)c1ccccn1**

conformer  shape                                                                                                                                                                                ΔE (kJ/mol)
1          O1-C2-O3-C4 0°; C2-O3-C4-O5 53°; O3-C4-O5-H24 -67°; O1-C2-C18-C19 -9°; O3 on C4 equatorial; O5 on C4 axial; C9 on C8 equatorial; C15 on C16 axial; hydrogen bond O5-H···O1 2.04 Å    0.0
2          O1-C2-O3-C4 1°; C2-O3-C4-O5 -54°; O3-C4-O5-H24 65°; O1-C2-C18-C19 176°; O3 on C4 axial; O5 on C4 equatorial; C9 on C8 axial; C15 on C16 equatorial; hydrogen bond O5-H···O1 2.03 Å   1.7
3          O1-C2-O3-C4 1°; C2-O3-C4-O5 54°; O3-C4-O5-H24 -67°; O1-C2-C18-C19 -177°; O3 on C4 equatorial; O5 on C4 axial; C9 on C8 equatorial; C15 on C16 axial; hydrogen bond O5-H···O1 2.03 Å  4.7
4          O1-C2-O3-C4 0°; C2-O3-C4-O5 -64°; O3-C4-O5-H24 -68°; O1-C2-C18-C19 7°; O3 on C4 axial; O5 on C4 equatorial; C9 on C8 axial; C15 on C16 equatorial                                    12.8
5          O1-C2-O3-C4 2°; C2-O3-C4-O5 -57°; O3-C4-O5-H24 64°; O1-C2-C18-C19 178°; hydrogen bond O5-H···O1 2.03 Å                                                                               17.6